**Deprotonation enthalpies, calculated (isolated molecules, 298.15 K, machine-learned potential, ±1.9 kJ/mol)**

C=CCC(C)C(C)=O

| ion formed | atom | deprotonation enthalpy (kJ/mol) |
| --- | --- | --- |
| C=CCC(C)C([CH2-])=O | C | 1521.2 |

C=CCC(C)C(N)=O

| ion formed | atom | deprotonation enthalpy (kJ/mol) |
| --- | --- | --- |
| C=CCC(C)C([NH-])=O | N | 1500.8 |
| C=CC[C-](C)C(N)=O | C | 1561.3 |